Geometry, calculated (gas phase, Å, at the energy minimum)

34
C14H18O2
H 0.48 -2.12 -2.94
H 0.22 -0.14 -1.49
H 0.44 -6.52 -2.56
H 2.13 3.17 1.47
C -1.32 3.73 -0.82
C -0.15 -0.12 1.22
O -1.58 2.35 -1.04
H -1.50 1.88 -0.20
C 0.01 -3.69 0.02
C 0.24 -3.52 -1.34
C -0.02 -1.27 0.32
C 0.00 3.99 -0.11
H -0.70 -0.29 2.14
H 0.25 5.05 -0.22
O 0.38 -4.54 -2.23
H -0.07 -4.67 0.46
H -2.13 4.19 -0.26
H 1.07 -6.04 -0.97
H 0.96 1.27 0.10
C -0.02 3.65 1.36
H -0.30 -2.70 1.89
C 0.20 -1.13 -1.06
H 1.41 3.67 3.07
C 0.17 2.24 1.90
C 0.30 -5.85 -1.72
C 0.33 -2.23 -1.88
H 0.79 3.43 -0.62
C 0.37 1.10 1.00
C -0.12 -2.56 0.83
H -1.30 4.18 -1.81
H -0.68 -6.04 -1.27
H -0.41 2.01 2.78
C 1.24 3.29 2.07
H -0.73 4.25 1.93

Structure: COc1ccc(/C=C/[C@H]2C[C@H]2CCO)cc1

34
C14H18O2
H 6.62 -2.74 2.68
C -3.24 -0.04 -1.19
H 0.35 -1.43 1.76
H -1.49 0.86 -2.19
H -5.16 3.87 -1.38
C -2.96 1.32 -0.62
C -0.81 -0.08 -0.36
C 0.49 -0.17 -0.70
C -1.84 0.51 -1.23
O -5.82 1.98 -1.23
H -3.43 -0.86 -0.51
C 3.71 -1.78 1.61
H 6.33 -1.23 1.80
C 1.35 -1.35 1.36
H 2.24 -2.33 3.06
C 3.95 -1.18 0.38
C 2.87 -0.67 -0.35
H 3.07 -0.21 -1.31
C 6.00 -2.26 1.93
H -2.94 1.38 0.47
H -1.15 -0.44 0.61
H -4.86 3.14 0.20
C 2.41 -1.86 2.10
O 4.68 -2.31 2.41
C -3.45 2.56 -1.31
H -3.78 -0.09 -2.13
H 6.10 -2.79 0.98
H -5.52 1.13 -0.88
C -4.85 2.95 -0.88
H -2.77 3.39 -1.10
H 4.95 -1.11 -0.03
H -3.44 2.40 -2.39
C 1.57 -0.74 0.12
H 0.79 0.21 -1.67

Structure: COc1ccc(/C=C/[C@H]2C[C@@H]2CCO)cc1

34
C14H18O2
H 1.23 -1.56 2.41
C -1.04 -0.16 -1.43
H 0.51 -4.44 -0.67
C 0.19 -0.84 0.67
H 0.81 -5.77 1.16
H 1.22 1.15 -0.64
H -1.65 3.74 -0.86
C 0.43 -3.44 -0.29
C -1.01 3.80 0.03
C 1.78 -5.29 1.31
H -0.82 4.86 0.21
H 1.99 3.27 -1.68
H -0.64 -2.74 -2.00
O -2.42 2.01 0.96
C 0.93 3.12 -1.58
H 0.07 0.16 1.07
O 1.63 -3.96 1.77
H -1.86 1.47 0.39
H -2.55 3.93 1.52
H 2.34 -5.81 2.08
C 0.31 3.12 -0.22
C 0.45 1.81 -1.00
C -1.77 3.24 1.22
H 0.33 3.54 -2.38
H -1.88 -0.54 -2.00
C -0.34 -1.15 -0.60
C -0.23 -2.47 -1.04
C -0.72 1.13 -1.59
H 1.01 3.20 0.61
H -1.08 3.13 2.07
C 0.97 -3.10 0.95
H 2.34 -5.32 0.37
H -1.35 1.73 -2.24
C 0.83 -1.79 1.43

Structure: COc1ccc(/C=C\[C@H]2C[C@H]2CCO)cc1